Geometry of CSCOC(=O)NCC(C)=O, C6H11NO3S (calculated, gas phase, Å, at the energy minimum)

Rotational constants (GHz): 2.677, 0.393, 0.375

22
C6H11NO3S
H 3.1291 -1.8029 -3.1564
H 1.7279 -2.4796 -2.3008
C 0.0263 1.1317 1.6317
S 1.1775 -0.6372 -3.7538
H -0.5514 -1.4261 -2.2973
O -0.3132 0.5738 -1.8440
H 2.4709 -0.9700 -1.7345
C -1.3623 0.8031 2.1666
H 0.3850 2.0298 2.1374
C -0.3286 -0.4898 -2.8014
C 0.0035 0.2239 -0.5815
C -1.4229 0.3550 3.6001
O 0.2421 -0.9019 -0.2083
H -0.4380 2.1290 -0.1549
O -2.3405 0.9042 1.4645
H -0.9938 -0.6452 3.6727
C 2.2209 -1.5618 -2.6092
H -1.1142 -0.2335 -3.5050
H -0.8283 1.0107 4.2363
N 0.0568 1.3328 0.2101
H 0.7063 0.3206 1.8876
H -2.4530 0.3334 3.9402